## Conformers, calculated (isolated molecules, atoms numbered as in the SMILES, hydrogens last, ±0.4 kJ/mol)

### C[C@H]1CCC[C@@H](C)N1

{"conformer": "1", "shape": "C1 on C2 equatorial; C7 on C6 equatorial", "energy_above_the_lowest_kj_per_mol": 0.0}
{"conformer": "2", "shape": "C1 on C2 equatorial; C7 on C6 equatorial", "energy_above_the_lowest_kj_per_mol": 4.8}
{"conformer": "3", "shape": "differs in other angles", "energy_above_the_lowest_kj_per_mol": 27.8}
{"conformer": "4", "shape": "C1 on C2 axial; C7 on C6 axial", "energy_above_the_lowest_kj_per_mol": 28.7}

### C[C@H]1CCC[C@H](C=O)N1

{"conformer": "1", "shape": "C5-C6-C7-O8 18°; C1 on C2 equatorial; C7 on C6 axial", "energy_above_the_lowest_kj_per_mol": 0.0}
{"conformer": "2", "shape": "C5-C6-C7-O8 -123°; C1 on C2 equatorial; C7 on C6 axial", "energy_above_the_lowest_kj_per_mol": 9.4}
{"conformer": "3", "shape": "C5-C6-C7-O8 -127°", "energy_above_the_lowest_kj_per_mol": 15.9}
{"conformer": "4", "shape": "C5-C6-C7-O8 -136°", "energy_above_the_lowest_kj_per_mol": 21.9}
{"conformer": "5", "shape": "C5-C6-C7-O8 105°", "energy_above_the_lowest_kj_per_mol": 22.2}

### C[C@H]1CCC[C@H](CO)N1

{"conformer": "1", "shape": "C5-C6-C7-O8 -63°; C6-C7-O8-H23 -38°; C1 on C2 axial; C7 on C6 equatorial; hydrogen bond O8-H···N9 2.22 Å", "energy_above_the_lowest_kj_per_mol": 0.0}
{"conformer": "2", "shape": "C5-C6-C7-O8 176°; C6-C7-O8-H23 170°; C1 on C2 axial; C7 on C6 equatorial", "energy_above_the_lowest_kj_per_mol": 4.0}
{"conformer": "3", "shape": "C5-C6-C7-O8 180°; C6-C7-O8-H23 -67°; C1 on C2 equatorial; C7 on C6 axial", "energy_above_the_lowest_kj_per_mol": 4.3}
{"conformer": "4", "shape": "C5-C6-C7-O8 64°; C6-C7-O8-H23 64°; C1 on C2 axial; C7 on C6 equatorial", "energy_above_the_lowest_kj_per_mol": 10.5}
{"conformer": "5", "shape": "C5-C6-C7-O8 -64°; C6-C7-O8-H23 -43°; hydrogen bond O8-H···N9 2.21 Å", "energy_above_the_lowest_kj_per_mol": 14.1}

### C[C@H]1CCC[C@H](S(C)(=O)=O)N1

{"conformer": "1", "shape": "C5-C6-S7-C8 76°; C1 on C2 equatorial; S7 on C6 axial", "energy_above_the_lowest_kj_per_mol": 0.0}
{"conformer": "2", "shape": "C5-C6-S7-C8 173°; C1 on C2 equatorial; S7 on C6 axial", "energy_above_the_lowest_kj_per_mol": 4.2}
{"conformer": "3", "shape": "C5-C6-S7-C8 172°; C1 on C2 axial; S7 on C6 equatorial", "energy_above_the_lowest_kj_per_mol": 4.6}
{"conformer": "4", "shape": "C5-C6-S7-C8 -44°; C1 on C2 equatorial; S7 on C6 axial", "energy_above_the_lowest_kj_per_mol": 6.4}
{"conformer": "5", "shape": "C5-C6-S7-C8 178°", "energy_above_the_lowest_kj_per_mol": 16.1}